Vibrations (computed, gas phase, harmonic):

C=C/C=C/C=C/C=C\[C@@H]1CO1, C10H12O

Harmonic vibrations (cm^-1): 37, 55, 64, 103, 139, 152, 242, 260, 261, 288, 362, 389, 461, 538, 555, 657, 658, 775, 841, 850, 855, 897, 919, 944, 954, 960, 980, 1009, 1036, 1053, 1096, 1157, 1160, 1162, 1176, 1204, 1244, 1269, 1283, 1311, 1321, 1328, 1334, 1374, 1449, 1476, 1526, 1616, 1662, 1669, 1691, 3108, 3139, 3142, 3147, 3150, 3150, 3158, 3158, 3170, 3178, 3204, 3245
Zero-point energy: 501.0 kJ/mol
Entropy at 298.15 K (vibrations below 60 cm^-1 counted as 60): 450.9 J/(mol K)
Rotational constants (GHz): 5.122, 0.270, 0.261

C=C\C=C/C=C/C=C\[C@@H]1CO1, C10H12O

Harmonic vibrations (cm^-1): 28, 56, 64, 112, 130, 153, 190, 270, 288, 301, 397, 404, 431, 539, 617, 665, 700, 776, 818, 840, 852, 881, 924, 926, 950, 957, 985, 1012, 1024, 1054, 1077, 1096, 1158, 1163, 1180, 1205, 1255, 1264, 1280, 1296, 1319, 1350, 1374, 1402, 1456, 1488, 1526, 1605, 1654, 1671, 1688, 3108, 3147, 3149, 3151, 3158, 3163, 3168, 3171, 3178, 3182, 3204, 3245
Zero-point energy: 501.7 kJ/mol
Entropy at 298.15 K (vibrations below 60 cm^-1 counted as 60): 449.5 J/(mol K)
Rotational constants (GHz): 5.445, 0.286, 0.277

O=C(O)C[C@@H]1C[N@@]1C(F)(F)F, C5H6F3NO2

Harmonic vibrations (cm^-1): 29, 49, 65, 114, 162, 251, 272, 366, 413, 440, 496, 528, 568, 611, 640, 657, 675, 795, 893, 901, 910, 946, 1048, 1078, 1130, 1141, 1156, 1175, 1204, 1238, 1253, 1270, 1307, 1341, 1416, 1459, 1478, 1524, 1819, 3066, 3111, 3147, 3184, 3246, 3770
Zero-point energy: 313.1 kJ/mol
Entropy at 298.15 K (vibrations below 60 cm^-1 counted as 60): 425.0 J/(mol K)
Rotational constants (GHz): 2.900, 0.490, 0.474

C=C[C@@H](CCO)O/C=C\OC(C)=O, C9H14O4

Harmonic vibrations (cm^-1): 15, 33, 41, 66, 72, 77, 101, 148, 172, 201, 226, 246, 301, 375, 385, 430, 499, 509, 532, 541, 604, 638, 672, 715, 763, 840, 892, 905, 918, 956, 978, 1000, 1006, 1021, 1067, 1072, 1099, 1115, 1127, 1152, 1174, 1241, 1245, 1261, 1281, 1313, 1324, 1353, 1386, 1400, 1403, 1415, 1453, 1465, 1471, 1480, 1486, 1518, 1692, 1737, 1820, 2984, 3014, 3044, 3066, 3096, 3098, 3141, 3143, 3162, 3186, 3197, 3239, 3264, 3783
Zero-point energy: 585.2 kJ/mol
Entropy at 298.15 K (vibrations below 60 cm^-1 counted as 60): 518.3 J/(mol K)
Rotational constants (GHz): 1.243, 0.422, 0.327